Bond strengths, computed (isolated molecules, 298.15 K, some bonds left out, ±0.02 eV)

O=[N+]([O-])OCC(F)F

bond: radicals formed, bond dissociation enthalpy (eV)
N-O: O=[N+][O-] + [O]CC(F)F, 1.723
C-O: [O][N+](=O)[O-] + [CH2]C(F)F, 3.494
C-C: [CH2]O[N+](=O)[O-] + F[CH]F, 3.970
C-H: O=[N+]([O-])OC[C](F)F + [H] (hydrogen atom), 4.440
C-F: O=[N+]([O-])OC[CH]F + [F] (fluorine atom), 5.128

O=[N+]([O-])OCC1CCC1

N-O: O=[N+][O-] + [O]CC1CCC1, 1.790
C-O: [O][N+](=O)[O-] + [CH2]C1CCC1, 3.583
C-C: [CH2]O[N+](=O)[O-] + [CH]1CCC1, 3.965
C-H: O=[N+]([O-])O[CH]C1CCC1 + [H] (hydrogen atom), 4.226
C-H: O=[N+]([O-])OC[C]1CCC1 + [H] (hydrogen atom), 4.268
C-H: O=[N+]([O-])OCC1C[CH]C1 + [H] (hydrogen atom), 4.342
C-H: O=[N+]([O-])OCC1[CH]CC1 + [H] (hydrogen atom), 4.358